Bond dissociation enthalpies (computed, isolated molecules, 298.15 K, some bonds left out, ±0.6 kcal/mol):

NCCCCCCC=O

bond	radicals formed	bond dissociation enthalpy (kcal/mol)
N-H	[NH]CCCCCCC=O + hydrogen atom, [H]	99.2
C-H	NC[CH]CCCCC=O + hydrogen atom, [H]	99.1
C-H	NCCCC[CH]CC=O + hydrogen atom, [H]	99.1
C-H	NCCC[CH]CCC=O + hydrogen atom, [H]	99.0
C-H	NCC[CH]CCCC=O + hydrogen atom, [H]	99.0
C-H	N[CH]CCCCCC=O + hydrogen atom, [H]	92.1
C-H	NCCCCC[CH]C=O + hydrogen atom, [H]	90.2
C-H	NCCCCCC[C]=O + hydrogen atom, [H]	89.2
C-C	[CH2]CN + [CH2]CCCC=O	89.2
C-C	[CH2]CCCN + [CH2]CC=O	88.9
C-C	[CH2]CCN + [CH2]CCC=O	88.8
C-N	amino radical, [NH2] + [CH2]CCCCCC=O	85.3
C-C	[CH2]CCCCCN + formyl radical, [CH]=O	84.1
C-C	[CH2]CCCCN + [CH2]C=O	82.7
C-C	[CH2]N + [CH2]CCCCC=O	81.8

O=C(CO[N+](=O)[O-])OCCc1ccccc1

bond	radicals formed	bond dissociation enthalpy (kcal/mol)
C-H	O=C(CO[N+](=O)[O-])OCCc1cc[c]cc1 + hydrogen atom, [H]	113.0
C-H	O=C(CO[N+](=O)[O-])OCCc1c[c]ccc1 + hydrogen atom, [H]	112.6
C-H	O=C(CO[N+](=O)[O-])OCCc1[c]cccc1 + hydrogen atom, [H]	112.4
C-C	[CH2]COC(=O)CO[N+](=O)[O-] + phenyl radical, [c]1ccccc1	104.8
C-O	O=[C]CO[N+](=O)[O-] + [O]CCc1ccccc1	102.1
C-H	O=C(CO[N+](=O)[O-])O[CH]Cc1ccccc1 + hydrogen atom, [H]	99.0
C-O	[O]C(=O)CO[N+](=O)[O-] + [CH2]Cc1ccccc1	94.6
C-C	O=[C]OCCc1ccccc1 + [CH2]O[N+](=O)[O-]	91.3
C-H	O=C(CO[N+](=O)[O-])OC[CH]c1ccccc1 + hydrogen atom, [H]	89.9
C-C	[CH2]OC(=O)CO[N+](=O)[O-] + benzyl radical, [CH2]c1ccccc1	79.6
C-O	[CH2]C(=O)OCCc1ccccc1 + [O][N+](=O)[O-]	76.7
N-O	[O]CC(=O)OCCc1ccccc1 + O=[N+][O-]	42.9

ON=C(CF)c1ccc(C(F)(F)F)cc1

bond	radicals formed	bond dissociation enthalpy (kcal/mol)
C-F	ON=C(CF)c1ccc([C](F)F)cc1 + fluorine atom, [F]	117.7
C-H	ON=C(CF)c1c[c]c(C(F)(F)F)cc1 + hydrogen atom, [H]	114.2
C-H	ON=C(CF)c1[c]cc(C(F)(F)F)cc1 + hydrogen atom, [H]	113.2
C-C	ON=[C]CF + FC(F)(F)c1cc[c]cc1	110.6
C-C	ON=C(CF)c1cc[c]cc1 + F[C](F)F	110.5
C-F	[CH2]C(=NO)c1ccc(C(F)(F)F)cc1 + fluorine atom, [F]	96.1
C-H	ON=C([CH]F)c1ccc(C(F)(F)F)cc1 + hydrogen atom, [H]	86.4
O-H	[O]N=C(CF)c1ccc(C(F)(F)F)cc1 + hydrogen atom, [H]	82.0
N-O	hydroxyl radical, [OH] + [N]=C(CF)c1ccc(C(F)(F)F)cc1	62.7

C=Cc1ccc(-c2ccccc2)cn1

bond	radicals formed	bond dissociation enthalpy (kcal/mol)
C-C	C=Cc1cc[c]cn1 + phenyl radical, [c]1ccccc1	119.0
C-H	C=Cc1ccc(-c2cc[c]cc2)cn1 + hydrogen atom, [H]	113.0
C-C	vinyl radical, [CH]=C + [c]1ccc(-c2ccccc2)cn1	113.0
C-H	C=Cc1ccc(-c2c[c]ccc2)cn1 + hydrogen atom, [H]	112.7
C-H	C=Cc1[c]cc(-c2ccccc2)cn1 + hydrogen atom, [H]	112.6
C-H	C=Cc1ccc(-c2[c]cccc2)cn1 + hydrogen atom, [H]	112.5
C-H	C=Cc1c[c]c(-c2ccccc2)cn1 + hydrogen atom, [H]	112.0
C-H	[CH]=Cc1ccc(-c2ccccc2)cn1 + hydrogen atom, [H]	111.3
C-H	C=Cc1ccc(-c2ccccc2)[c]n1 + hydrogen atom, [H]	106.0
C-H	C=[C]c1ccc(-c2ccccc2)cn1 + hydrogen atom, [H]	105.5

NC1CCCC1CO

bond	radicals formed	bond dissociation enthalpy (kcal/mol)
O-H	NC1CCCC1C[O] + hydrogen atom, [H]	107.0
N-H	[NH]C1CCCC1CO + hydrogen atom, [H]	101.3
C-H	NC1[CH]CCC1CO + hydrogen atom, [H]	96.9
C-H	NC1CCC[C]1CO + hydrogen atom, [H]	96.7
C-H	NC1CC[CH]C1CO + hydrogen atom, [H]	96.7
C-O	[CH2]C1CCCC1N + hydroxyl radical, [OH]	96.6
C-H	NC1C[CH]CC1CO + hydrogen atom, [H]	96.3
C-H	NC1CCCC1[CH]O + hydrogen atom, [H]	93.3
C-H	N[C]1CCCC1CO + hydrogen atom, [H]	91.1
C-C	NC1[CH]CCC1 + [CH2]O	87.0
C-N	amino radical, [NH2] + OCC1[CH]CCC1	86.9

NC(=O)c1cccc(NC(=O)CF)c1

bond	radicals formed	bond dissociation enthalpy (kcal/mol)
C-N	NC(=O)c1c[c]ccc1 + [NH]C(=O)CF	115.2
C-H	NC(=O)c1cc[c]c(NC(=O)CF)c1 + hydrogen atom, [H]	113.5
C-H	NC(=O)c1c[c]cc(NC(=O)CF)c1 + hydrogen atom, [H]	113.1
C-H	NC(=O)c1[c]ccc(NC(=O)CF)c1 + hydrogen atom, [H]	111.9
N-H	[NH]C(=O)c1cccc(NC(=O)CF)c1 + hydrogen atom, [H]	111.1
C-H	NC(=O)c1[c]c(NC(=O)CF)ccc1 + hydrogen atom, [H]	110.6
C-F	[CH2]C(=O)Nc1cccc(C(N)=O)c1 + fluorine atom, [F]	108.1
C-C	N[C]=O + O=C(CF)Nc1c[c]ccc1	101.1
N-H	NC(=O)c1cccc([N]C(=O)CF)c1 + hydrogen atom, [H]	100.9
C-N	amino radical, [NH2] + O=[C]c1cccc(NC(=O)CF)c1	98.9
C-H	NC(=O)c1cccc(NC(=O)[CH]F)c1 + hydrogen atom, [H]	95.2
C-C	NC(=O)c1cccc(N[C]=O)c1 + [CH2]F	89.2
C-N	[NH]c1cccc(C(N)=O)c1 + O=[C]CF	87.8